**Conformers, calculated (gas phase, atoms numbered as in the SMILES, hydrogens last, from a machine-learned potential, ±0.004 eV)**

CC(=O)OB(O[Si](C)(C)CC(=O)O)[C@@H]1CC[C@@H]2CCC[C@H]21

conformer: shape | energy above the lowest (eV)
1: C1-C2-O4-B5 -155°; C2-O4-B5-O6 12°; O4-B5-O6-Si7 -9°; B5-O6-Si7-C8 -74°; O6-Si7-C10-C11 37° | 0.000
2: C1-C2-O4-B5 152°; C2-O4-B5-O6 161°; O4-B5-O6-Si7 1°; B5-O6-Si7-C8 15°; O6-Si7-C10-C11 37° | 0.066
3: C1-C2-O4-B5 -153°; C2-O4-B5-O6 -163°; O4-B5-O6-Si7 2°; B5-O6-Si7-C8 174°; O6-Si7-C10-C11 172° | 0.067
4: C1-C2-O4-B5 152°; C2-O4-B5-O6 163°; O4-B5-O6-Si7 -1°; B5-O6-Si7-C8 -73°; O6-Si7-C10-C11 -58° | 0.088
5: C1-C2-O4-B5 159°; C2-O4-B5-O6 -30°; O4-B5-O6-Si7 38°; B5-O6-Si7-C8 -68°; O6-Si7-C10-C11 178° | 0.114

CC(=O)OB(O[Si](C)(C)CC(=O)O)[C@@H]1CC[C@H]2CCC[C@@H]21

1: C1-C2-O4-B5 -154°; C2-O4-B5-O6 -173°; O4-B5-O6-Si7 -2°; B5-O6-Si7-C8 59°; O6-Si7-C10-C11 171° | 0.000
2: C1-C2-O4-B5 -159°; C2-O4-B5-O6 29°; O4-B5-O6-Si7 -39°; B5-O6-Si7-C8 -171°; O6-Si7-C10-C11 -173° | 0.011
3: C1-C2-O4-B5 160°; C2-O4-B5-O6 -15°; O4-B5-O6-Si7 41°; B5-O6-Si7-C8 166°; O6-Si7-C10-C11 -155° | 0.039
4: C1-C2-O4-B5 -156°; C2-O4-B5-O6 -169°; O4-B5-O6-Si7 -4°; B5-O6-Si7-C8 -99°; O6-Si7-C10-C11 178° | 0.040